Conformers (computed, isolated molecules, atoms numbered as in the SMILES, hydrogens last, ±0.4 kJ/mol)

**CC(C)[C@@H](C)[C@]1(Sc2noc(Cl)c2C(=O)CC(=O)O)CNOC1**

| conformer | shape | ΔE (kJ/mol) |
| --- | --- | --- |
| 1 | C1-C2-C4-C5 58°; C2-C4-C6-S7 157°; C4-C6-S7-C8 -72°; C6-S7-C8-N9 42°; C11-C13-C14-O15 29° | 0.0 |
| 2 | C1-C2-C4-C5 -40°; C2-C4-C6-S7 -74°; C4-C6-S7-C8 149°; C6-S7-C8-N9 97°; C11-C13-C14-O15 -164°; hydrogen bond N21-H···N9 2.25 Å | 7.7 |
| 3 | C1-C2-C4-C5 43°; C2-C4-C6-S7 -65°; C4-C6-S7-C8 103°; C6-S7-C8-N9 -42°; C11-C13-C14-O15 -141° | 13.3 |
| 4 | C1-C2-C4-C5 49°; C2-C4-C6-S7 -62°; C4-C6-S7-C8 -177°; C6-S7-C8-N9 70°; C11-C13-C14-O15 -19° | 13.5 |
| 5 | C1-C2-C4-C5 -65°; C2-C4-C6-S7 154°; C4-C6-S7-C8 170°; C6-S7-C8-N9 -83°; C11-C13-C14-O15 19° | 21.8 |

**C=CC/C=C(/O)Cc1cccs1**

| conformer | shape | ΔE (kJ/mol) |
| --- | --- | --- |
| 1 | C1-C2-C3-C4 7°; C2-C3-C4-C5 -95°; C4-C5-O6-H19 -158°; C4-C5-C7-C8 131°; C5-C7-C8-C9 103° | 0.0 |
| 2 | C1-C2-C3-C4 118°; C2-C3-C4-C5 103°; C4-C5-O6-H19 5°; C4-C5-C7-C8 -91°; C5-C7-C8-C9 114° | 2.1 |
| 3 | C1-C2-C3-C4 -117°; C2-C3-C4-C5 -114°; C4-C5-O6-H19 -5°; C4-C5-C7-C8 101°; C5-C7-C8-C9 88° | 2.2 |
| 4 | C1-C2-C3-C4 -10°; C2-C3-C4-C5 101°; C4-C5-O6-H19 -5°; C4-C5-C7-C8 104°; C5-C7-C8-C9 75° | 3.1 |
| 5 | C1-C2-C3-C4 10°; C2-C3-C4-C5 -109°; C4-C5-O6-H19 -4°; C4-C5-C7-C8 104°; C5-C7-C8-C9 -71° | 3.2 |